**Conformers of NN[C@@]12CCC[C@@H](Cc3ncn[nH]3)C[C@]1(N)C2 (computed, isolated molecules, atoms numbered as in the SMILES, hydrogens last, machine-learned potential, ±0.1 kcal/mol)**

conformer: shape | relative energy (kcal/mol)
1: H18-N1-N2-C3 -32°; N1-N2-C3-C4 70°; C6-C7-C8-C9 -171°; C7-C8-C9-N10 62°; C14-C15-N16-H34 -74° | 0.00
2: H18-N1-N2-C3 -158°; N1-N2-C3-C4 79°; C6-C7-C8-C9 47°; C7-C8-C9-N10 65°; C14-C15-N16-H34 -83°; hydrogen bond N2-H···N16 2.20 Å; hydrogen bond N16-H···N10 2.14 Å | 0.08
3: H18-N1-N2-C3 -34°; N1-N2-C3-C4 69°; C6-C7-C8-C9 -63°; C7-C8-C9-N10 -56°; C14-C15-N16-H34 -73° | 0.10
4: H18-N1-N2-C3 155°; N1-N2-C3-C4 67°; C6-C7-C8-C9 -57°; C7-C8-C9-N10 -62°; C14-C15-N16-H34 167° | 0.17
5: H18-N1-N2-C3 -85°; N1-N2-C3-C4 78°; C6-C7-C8-C9 -168°; C7-C8-C9-N10 -94°; C14-C15-N16-H34 -66°; hydrogen bond N2-H···N16 2.16 Å | 0.89